**Computed conformers (isolated molecules, atoms numbered as in the SMILES, hydrogens last, from a machine-learned potential, ±0.4 kJ/mol)**

CC(=O)Nc1ccc2nc(C(N)=O)[nH]c2c1:

conformer	shape	ΔE (kJ/mol)
1	C1-C2-N4-C5 177°; C2-N4-C5-C6 -178°; N9-C10-C11-N12 0°; C10-C11-N12-H23 -1°	0.00
2	C1-C2-N4-C5 178°; C2-N4-C5-C6 2°; N9-C10-C11-N12 1°; C10-C11-N12-H23 -1°	7.23
3	C1-C2-N4-C5 -3°; C2-N4-C5-C6 56°; N9-C10-C11-N12 0°; C10-C11-N12-H23 0°	14.36
4	C1-C2-N4-C5 0°; C2-N4-C5-C6 179°; N9-C10-C11-N12 0°; C10-C11-N12-H23 -1°	19.35

OB(O)C1COOC1:

conformer	shape	ΔE (kJ/mol)
1	H9-O1-B2-O3 0°; O1-B2-O3-H10 -180°; O1-B2-C4-C5 -60°	0.00
2	H9-O1-B2-O3 1°; O1-B2-O3-H10 0°; O1-B2-C4-C5 -39°	7.15